Effects of one substituent (computed, gas phase, 298.15 K, ±0.5 kcal/mol)

Bond dissociation enthalpy:

substituent: molecule, product, bond dissociation enthalpy (kcal/mol)
methylsulfonyl: CS(=O)(=O)Cc1cccc(C2CO2)c1, [CH2]S(C)(=O)=O + [c]1cccc(C2CO2)c1, 107.1
chloromethyl: ClCCc1cccc(C2CO2)c1, [CH2]CCl + [c]1cccc(C2CO2)c1, 102.8
ethyl: CCCc1cccc(C2CO2)c1, [CH2]CC + [c]1cccc(C2CO2)c1, 102.9
chloro: ClCc1cccc(C2CO2)c1, [CH2]Cl + [c]1cccc(C2CO2)c1, 100.9
fluoromethyl: FCCc1cccc(C2CO2)c1, [CH2]CF + [c]1cccc(C2CO2)c1, 103.8
H: Cc1cccc(C2CO2)c1, [CH3] + [c]1cccc(C2CO2)c1, 103.2
trimethylsilyl: C[Si](C)(C)Cc1cccc(C2CO2)c1, [CH2][Si](C)(C)C + [c]1cccc(C2CO2)c1, 102.9
acetamido: CC(=O)NCc1cccc(C2CO2)c1, [CH2]NC(C)=O + [c]1cccc(C2CO2)c1, 96.6
amino: NCc1cccc(C2CO2)c1, [CH2]N + [c]1cccc(C2CO2)c1, 95.2
allyl: C=CCCc1cccc(C2CO2)c1, [CH2]CC=C + [c]1cccc(C2CO2)c1, 103.0
formyl: O=CCc1cccc(C2CO2)c1, [CH2]C=O + [c]1cccc(C2CO2)c1, 95.5

Proton affinity:

substituent: molecule, product, proton affinity (kcal/mol)
dimethylamino: CN(C)C1CNC1=O, CN(C)C1CNC1=[OH+], 209.4
cyclopropyl: O=C1NCC1C1CC1, [OH+]=C1NCC1C1CC1, 209.3
4-methylphenyl: Cc1ccc(C2CNC2=O)cc1, Cc1ccc(C2CNC2=[OH+])cc1, 211.6
methoxymethyl: COCC1CNC1=O, COCC1CNC1=[OH+], 212.9
4-fluorophenyl: O=C1NCC1c1ccc(F)cc1, [OH+]=C1NCC1c1ccc(F)cc1, 207.7
phenyl: O=C1NCC1c1ccccc1, [OH+]=C1NCC1c1ccccc1, 210.1
hydroxymethyl: O=C1NCC1CO, OCC1CNC1=[OH+], 210.4
2-furyl: O=C1NCC1c1ccco1, [OH+]=C1NCC1c1ccco1, 207.4
amino: NC1CNC1=O, NC1CNC1=[OH+], 207.7
isopropyl: CC(C)C1CNC1=O, CC(C)C1CNC1=[OH+], 209.6
2-hydroxyethyl: O=C1NCC1CCO, OCCC1CNC1=[OH+], 219.2
formyl: O=CC1CNC1=O, O=CC1CNC1=[OH+], 201.2
trimethylsilyl: C[Si](C)(C)C1CNC1=O, C[Si](C)(C)C1CNC1=[OH+], 213.0
dihydroxyboryl: O=C1NCC1B(O)O, OB(O)C1CNC1=[OH+], 209.3
cyanomethyl: N#CCC1CNC1=O, N#CCC1CNC1=[OH+], 202.5
propargyl: C#CCC1CNC1=O, C#CCC1CNC1=[OH+], 209.8
bromo: O=C1NCC1Br, [OH+]=C1NCC1Br, 200.6
acetamido: CC(=O)NC1CNC1=O, CC(=O)NC1CNC1=[OH+], 215.9
aminomethyl: NCC1CNC1=O, NCC1CNC1=[OH+], 216.8
carbamoyl: NC(=O)C1CNC1=O, NC(=O)C1CNC1=[OH+], 205.5